## Reaction enthalpies from bond strengths, calculated (gas phase, 298.15 K, bond dissociation enthalpies in kcal/mol, ±0.6 kcal/mol)

NN1CCC(c2ccccc2)CC1=O + hydrogen bromide, Br → O=C1CC(c2ccccc2)CCN1Br + ammonia, N
Broken: N-N in NN1CCC(c2ccccc2)CC1=O 75.5, Br-H in hydrogen bromide, Br 87.2
Formed: N-Br in O=C1CC(c2ccccc2)CCN1Br 54.0, N-H in ammonia, N 107.2
ΔH = 162.7 - 161.2 = 1.5 kcal/mol